Acidities (computed, isolated molecules, 298.15 K, ±2 kJ/mol)

O=C(O)c1cccnc1Cc1ccccc1:

ion formed: atom, deprotonation enthalpy (kJ/mol)
O=C([O-])c1cccnc1Cc1ccccc1: O, 1390.0

O=C(O)c1cccnc1F:

O=C([O-])c1cccnc1F: O, 1399.8

2-peroxycarboxypyridine (O=C(OO)c1ccccn1):

O=C(O[O-])c1ccccn1: O, 1481.4